# Enthalpies of homolysis, computed (isolated molecules, 298.15 K, ±2 kJ/mol)

## CCC=C(O)CN

bond	radicals formed	enthalpy of homolysis (kJ/mol)
C-C	methyl radical, [CH3] + [CH2]C=C(O)CN	306
C-N	[CH2]C(O)=CCC + amino radical, [NH2]	313
O-H	CCC=C([O])CN + hydrogen atom, [H]	347
C-H	CCC=C(O)[CH]N + hydrogen atom, [H]	347
C-H	C[CH]C=C(O)CN + hydrogen atom, [H]	349
C-C	CCC=[C]O + [CH2]N	406
N-H	CCC=C(O)C[NH] + hydrogen atom, [H]	423
C-H	[CH2]CC=C(O)CN + hydrogen atom, [H]	425
C-C	ethyl radical, [CH2]C + [CH]=C(O)CN	432
C-O	CCC=[C]CN + hydroxyl radical, [OH]	466
C-H	CC[C]=C(O)CN + hydrogen atom, [H]	469

## COCC=C(C)O

bond	radicals formed	enthalpy of homolysis (kJ/mol)
C-O	methoxy radical, C[O] + [CH2]C=C(C)O	302
C-H	CO[CH]C=C(C)O + hydrogen atom, [H]	341
C-O	methyl radical, [CH3] + CC(O)=CC[O]	345
O-H	COCC=C(C)[O] + hydrogen atom, [H]	356
C-H	[CH2]C(O)=CCOC + hydrogen atom, [H]	376
C-H	[CH2]OCC=C(C)O + hydrogen atom, [H]	418
C-C	[CH2]OC + [CH]=C(C)O	426
C-C	COCC=[C]O + methyl radical, [CH3]	438
C-O	C[C]=CCOC + hydroxyl radical, [OH]	470
C-H	COC[C]=C(C)O + hydrogen atom, [H]	474

## CSC=C(C)O

bond	radicals formed	enthalpy of homolysis (kJ/mol)
C-S	methyl radical, [CH3] + CC(O)=C[S]	246
O-H	CSC=C(C)[O] + hydrogen atom, [H]	330
C-H	[CH2]C(O)=CSC + hydrogen atom, [H]	374
C-S	C[S] + [CH]=C(C)O	378
C-H	[CH2]SC=C(C)O + hydrogen atom, [H]	397
C-H	CS[C]=C(C)O + hydrogen atom, [H]	444
C-C	CSC=[C]O + methyl radical, [CH3]	449
C-O	C[C]=CSC + hydroxyl radical, [OH]	471

## CSCC(O)=CC(F)F

bond	radicals formed	enthalpy of homolysis (kJ/mol)
C-S	C[S] + [CH2]C(O)=CC(F)F	266
C-S	methyl radical, [CH3] + OC(=CC(F)F)C[S]	318
C-H	CS[CH]C(O)=CC(F)F + hydrogen atom, [H]	358
O-H	CSCC([O])=CC(F)F + hydrogen atom, [H]	366
C-H	CSCC(O)=C[C](F)F + hydrogen atom, [H]	392
C-H	[CH2]SCC(O)=CC(F)F + hydrogen atom, [H]	400
C-C	[CH2]SC + O[C]=CC(F)F	406
C-F	CSCC(O)=C[CH]F + fluorine atom, [F]	444
C-C	[CH]=C(O)CSC + F[CH]F	457
C-O	CSC[C]=CC(F)F + hydroxyl radical, [OH]	471
C-H	CSCC(O)=[C]C(F)F + hydrogen atom, [H]	486

## N#CC=C(O)CB(O)O

bond	radicals formed	enthalpy of homolysis (kJ/mol)
C-H	N#CC=C(O)[CH]B(O)O + hydrogen atom, [H]	355
O-H	N#CC=C([O])CB(O)O + hydrogen atom, [H]	355
C-B	[CH2]C(O)=CC#N + O[B]O	393
C-C	N#CC=[C]O + [CH2]B(O)O	442
C-H	N#C[C]=C(O)CB(O)O + hydrogen atom, [H]	469
C-O	N#CC=[C]CB(O)O + hydroxyl radical, [OH]	479
O-H	N#CC=C(O)CB([O])O + hydrogen atom, [H]	487
C-C	[C]#N + [CH]=C(O)CB(O)O	578
B-O	N#CC=C(O)C[B]O + hydroxyl radical, [OH]	631

## NC(=O)CC(O)=CCF

bond	radicals formed	enthalpy of homolysis (kJ/mol)
C-C	N[C]=O + [CH2]C(O)=CCF	322
C-H	NC(=O)[CH]C(O)=CCF + hydrogen atom, [H]	333
O-H	NC(=O)CC([O])=CCF + hydrogen atom, [H]	356
C-H	NC(=O)CC(O)=C[CH]F + hydrogen atom, [H]	356
C-F	[CH2]C=C(O)CC(N)=O + fluorine atom, [F]	404
C-C	[CH2]C(N)=O + O[C]=CCF	425
C-N	amino radical, [NH2] + O=[C]CC(O)=CCF	429
C-C	[CH]=C(O)CC(N)=O + [CH2]F	446
C-O	NC(=O)C[C]=CCF + hydroxyl radical, [OH]	471
C-H	NC(=O)CC(O)=[C]CF + hydrogen atom, [H]	475
N-H	[NH]C(=O)CC(O)=CCF + hydrogen atom, [H]	480

## NC(=O)CC(O)=CCO

bond	radicals formed	enthalpy of homolysis (kJ/mol)
C-C	N[C]=O + [CH2]C(O)=CCO	317
C-H	NC(=O)CC(O)=C[CH]O + hydrogen atom, [H]	326
C-O	[CH2]C=C(O)CC(N)=O + hydroxyl radical, [OH]	331
C-H	NC(=O)[CH]C(O)=CCO + hydrogen atom, [H]	332
O-H	NC(=O)CC([O])=CCO + hydrogen atom, [H]	349
C-N	amino radical, [NH2] + O=[C]CC(O)=CCO	423
C-C	[CH2]C(N)=O + O[C]=CCO	426
C-C	[CH]=C(O)CC(N)=O + [CH2]O	430
O-H	NC(=O)CC(O)=CC[O] + hydrogen atom, [H]	435
C-O	NC(=O)C[C]=CCO + hydroxyl radical, [OH]	463
C-H	NC(=O)CC(O)=[C]CO + hydrogen atom, [H]	469
N-H	[NH]C(=O)CC(O)=CCO + hydrogen atom, [H]	480

## NCC(O)=CCCO

bond	radicals formed	enthalpy of homolysis (kJ/mol)
C-C	[CH2]C=C(O)CN + [CH2]O	299
C-N	amino radical, [NH2] + [CH2]C(O)=CCCO	306
O-H	NCC([O])=CCCO + hydrogen atom, [H]	347
C-H	N[CH]C(O)=CCCO + hydrogen atom, [H]	349
C-H	NCC(O)=C[CH]CO + hydrogen atom, [H]	351
C-H	NCC(O)=CC[CH]O + hydrogen atom, [H]	392
C-C	[CH2]N + O[C]=CCCO	399
C-O	[CH2]CC=C(O)CN + hydroxyl radical, [OH]	400
N-H	[NH]CC(O)=CCCO + hydrogen atom, [H]	419
C-C	[CH]=C(O)CN + [CH2]CO	441
O-H	NCC(O)=CCC[O] + hydrogen atom, [H]	442
C-H	NCC(O)=[C]CCO + hydrogen atom, [H]	465
C-O	NC[C]=CCCO + hydroxyl radical, [OH]	470